## Conformers, computed (gas phase, atoms numbered as in the SMILES, hydrogens last, from a machine-learned potential, ±0.1 kcal/mol)

### C=Cc1cc(CC)c(Br)nc1[P@](C)CB(O)O[Si](C)(C)COC

conformer,shape,relative energy (kcal/mol)
1,C1-C2-C3-C4 38°; C4-C5-C6-C7 3°; N10-C11-P12-C13 1°; C11-P12-C14-B15 43°; P12-C14-B15-O16 88°,0.00
2,C1-C2-C3-C4 -30°; C4-C5-C6-C7 -94°; N10-C11-P12-C13 121°; C11-P12-C14-B15 78°; P12-C14-B15-O16 -62°; hydrogen bond O16-H···O22 1.82 Å,0.04
3,C1-C2-C3-C4 24°; C4-C5-C6-C7 -96°; N10-C11-P12-C13 58°; C11-P12-C14-B15 -59°; P12-C14-B15-O16 103°,0.70
4,C1-C2-C3-C4 32°; C4-C5-C6-C7 95°; N10-C11-P12-C13 1°; C11-P12-C14-B15 164°; P12-C14-B15-O16 -109°,2.46
5,C1-C2-C3-C4 30°; C4-C5-C6-C7 -97°; N10-C11-P12-C13 45°; C11-P12-C14-B15 -69°; P12-C14-B15-O16 -33°,3.28

### C[C@H]1[C@H](Cl)CCC[C@]1(/C=N/O)[Si](C)(C)CS(N)(=O)=O

conformer,shape,relative energy (kcal/mol)
1,C7-C8-C9-N10 133°; C9-N10-O11-H32 180°; C7-C8-Si12-C13 40°; C8-Si12-C15-S16 156°; Si12-C15-S16-N17 -73°; C1 on C2 equatorial; Cl4 on C3 equatorial; C9 on C8 axial; Si12 on C8 equatorial,0.00
2,C7-C8-C9-N10 -22°; C9-N10-O11-H32 -178°; C7-C8-Si12-C13 157°; C8-Si12-C15-S16 160°; Si12-C15-S16-N17 -76°; C1 on C2 equatorial; Cl4 on C3 equatorial; C9 on C8 axial; Si12 on C8 equatorial,0.09
3,C7-C8-C9-N10 -24°; C9-N10-O11-H32 -179°; C7-C8-Si12-C13 37°; C8-Si12-C15-S16 -159°; Si12-C15-S16-N17 77°; C1 on C2 equatorial; Cl4 on C3 equatorial; C9 on C8 axial; Si12 on C8 equatorial,0.43
4,C7-C8-C9-N10 128°; C9-N10-O11-H32 180°; C7-C8-Si12-C13 157°; C8-Si12-C15-S16 158°; Si12-C15-S16-N17 170°; C1 on C2 equatorial; Cl4 on C3 equatorial; C9 on C8 axial; Si12 on C8 equatorial,0.70
5,C7-C8-C9-N10 -24°; C9-N10-O11-H32 -178°; C7-C8-Si12-C13 -74°; C8-Si12-C15-S16 -124°; Si12-C15-S16-N17 61°; C1 on C2 equatorial; Cl4 on C3 equatorial; C9 on C8 axial; Si12 on C8 equatorial,1.26